## Tautomers, computed (gas phase, 298.15 K, ±2 kJ/mol)

| tautomer A | tautomer B | ΔH (A to B) (kJ/mol) | ΔG (A to B) (kJ/mol) |
| --- | --- | --- | --- |
| C=C(O)CC(C#N)c1ccc(C)cc1 | CC(=O)CC(C#N)c1ccc(C)cc1 | -48.0 | -49.7 |
| CC(O)=CC(C#N)c1ccc(C)cc1 | CC(=O)CC(C#N)c1ccc(C)cc1 | -47.5 | -49.0 |
| C#CC=C(O)Oc1ccccc1 | C#CCC(=O)Oc1ccccc1 | -62.7 | -64.5 |
| O=C(O)C(Cc1ccc(F)cc1)=[N+]([O-])O | O=C(O)C(Cc1ccc(F)cc1)[N+](=O)[O-] | -25.1 | -28.8 |
| O=[N+]([O-])C(Cc1ccc(F)cc1)=C(O)O | O=C(O)C(Cc1ccc(F)cc1)[N+](=O)[O-] | -38.1 | -43.1 |
| C=C(O)Oc1ccncc1C(C)(C)C | CC(=O)Oc1ccncc1C(C)(C)C | -101.7 | -104.0 |
| CSC1=CNC(=Cc2ccccc2)N1 | CSc1c[nH]c(Cc2ccccc2)n1 | -89.8 | -88.9 |
| CSc1cnc(Cc2ccccc2)[nH]1 | CSc1c[nH]c(Cc2ccccc2)n1 | 0.6 | 0.7 |
| C=COCC(=C)C(=N)O | C=COCC(=C)C(N)=O | -52.8 | -54.0 |
| Cc1ccc(COC(O)=CC2CC2)cc1 | Cc1ccc(COC(=O)CC2CC2)cc1 | -105.9 | -104.8 |
| [O-][N+](O)=C1CCOCC1 | O=[N+]([O-])C1CCOCC1 | -41.7 | -39.6 |
| C=C(O)C=CCCC(=O)O | CC(=O)CC=CCC(=O)O | -33.7 | -37.4 |
| CC(O)=CC=CC=C(O)O | CC(=O)CC=CCC(=O)O | -96.4 | -105.3 |
| C=C(O)C=CCC=C(O)O | CC(=O)CC=CCC(=O)O | -136.1 | -139.7 |
| CC(=O)C=CCCC(=O)O | CC(=O)CC=CCC(=O)O | 11.0 | 9.3 |
| C=C(O)OC(C)(C)CN(C)C | CC(=O)OC(C)(C)CN(C)C | -117.9 | -119.1 |
| OCC=C1C=CN=CN1 | OCCc1ccncn1 | -69.5 | -68.6 |
| C=C(O)CNS(=O)(=O)C[N+](=O)[O-] | CC(=O)CNS(=O)(=O)C[N+](=O)[O-] | -52.8 | -53.7 |
| CC(O)=CNS(=O)(=O)C=[N+]([O-])O | CC(=O)CNS(=O)(=O)C[N+](=O)[O-] | -100.7 | -100.0 |
| CC(=O)CNS(=O)(=O)C=[N+]([O-])O | CC(=O)CNS(=O)(=O)C[N+](=O)[O-] | -56.2 | -53.9 |
| CC(O)=CNS(=O)(=O)C[N+](=O)[O-] | CC(=O)CNS(=O)(=O)C[N+](=O)[O-] | -31.0 | -31.5 |